**Reaction thermochemistry, calculated (gas phase, 298.15 K, ±4 kJ/mol)**

reaction	reaction enthalpy (kJ/mol)	ΔG (kJ/mol)
CSCNC(=O)c1cccc(Cl)c1 + O[N+](=O)[O-] (nitric acid) = CSCNC(=O)c1cc(Cl)cc([N+](=O)[O-])c1 + O (water)	-118.5	-112.4